Isomers of C18H14N4O2 (calculated, gas phase, 298.15 K, ±0.3 kcal/mol)

isomer: relative enthalpy (kcal/mol)
NC(=O)c1cccc(/C(=N\c2ccccn2)Oc2cccnc2)c1: 0.0
NC(=O)c1cccc(/C(=N/c2ccccn2)Oc2cccnc2)c1: 0.7